Computed conformers (isolated molecules, atoms numbered as in the SMILES, hydrogens last, ±0.1 kcal/mol)

C[Si](C)(C)c1cccc(C[N+](=O)[O-])c1

conformer,shape,ΔE (kcal/mol)
1,C1-Si2-C5-C6 -179°; C8-C9-C10-N11 -91°; C9-C10-N11-O12 -87°,0.00
2,C1-Si2-C5-C6 57°; C8-C9-C10-N11 -88°; C9-C10-N11-O12 -93°,0.01
3,C1-Si2-C5-C6 123°; C8-C9-C10-N11 91°; C9-C10-N11-O12 90°,0.03
4,C1-Si2-C5-C6 34°; C8-C9-C10-N11 95°; C9-C10-N11-O12 83°,0.15

C[Si](C)(C)c1cccc(Cc2ccccc2)c1

conformer,shape,ΔE (kcal/mol)
1,C1-Si2-C5-C6 7°; C8-C9-C10-C11 130°; C9-C10-C11-C12 119°,0.00
2,C1-Si2-C5-C6 -52°; C8-C9-C10-C11 119°; C9-C10-C11-C12 121°,0.04
3,C1-Si2-C5-C6 3°; C8-C9-C10-C11 -60°; C9-C10-C11-C12 120°,0.08
4,C1-Si2-C5-C6 -1°; C8-C9-C10-C11 -69°; C9-C10-C11-C12 -67°,0.15
5,C1-Si2-C5-C6 -177°; C8-C9-C10-C11 -58°; C9-C10-C11-C12 123°,0.16

Cc1ccc(-c2cccc(CBr)c2)cc1

conformer,shape,ΔE (kcal/mol)
1,C4-C5-C6-C7 39°; C9-C10-C11-Br12 95°,0.00
2,C4-C5-C6-C7 141°; C9-C10-C11-Br12 83°,0.14

Cc1ccc(-c2cccc(CC#N)c2)cc1

conformer,shape,ΔE (kcal/mol)
1,C4-C5-C6-C7 39°; C9-C10-C11-C12 6°,0.00
2,C4-C5-C6-C7 -142°; C9-C10-C11-C12 -25°,0.08
3,C4-C5-C6-C7 -38°; C9-C10-C11-C12 -95°,0.47
4,C4-C5-C6-C7 38°; C9-C10-C11-C12 -80°,0.59

Cc1ccc(-c2cccc(CC(F)(F)F)c2)cc1

conformer,shape,ΔE (kcal/mol)
1,C4-C5-C6-C7 -141°; C9-C10-C11-C12 94°; C10-C11-C12-F13 61°,0.00
2,C4-C5-C6-C7 38°; C9-C10-C11-C12 93°; C10-C11-C12-F13 -179°,0.00
3,C4-C5-C6-C7 -37°; C9-C10-C11-C12 -91°; C10-C11-C12-F13 -60°,0.00
4,C4-C5-C6-C7 -39°; C9-C10-C11-C12 91°; C10-C11-C12-F13 -180°,0.17
5,C4-C5-C6-C7 -141°; C9-C10-C11-C12 -86°; C10-C11-C12-F13 -61°,0.18

Cc1ccc(-c2cccc(CC=O)c2)cc1

conformer,shape,ΔE (kcal/mol)
1,C4-C5-C6-C7 -38°; C9-C10-C11-C12 -106°; C10-C11-C12-O13 -120°,0.00
2,C4-C5-C6-C7 39°; C9-C10-C11-C12 -74°; C10-C11-C12-O13 121°,0.05
3,C4-C5-C6-C7 -39°; C9-C10-C11-C12 -113°; C10-C11-C12-O13 -7°,0.74
4,C4-C5-C6-C7 -39°; C9-C10-C11-C12 -72°; C10-C11-C12-O13 3°,0.98